## Calculated electron affinities of radicals (gas phase, 298.15 K, machine-learned potential, ±0.5 kcal/mol)

{"radical": "CC(C)(C)[CH]C(=O)C=CCC(C)(C)C", "anion": "CC(C)(C)[CH-]C(=O)C=CCC(C)(C)C", "electron_affinity_kcal_per_mol": 47.0}
{"radical": "CC(C)(C)CC=CC(=O)[CH]CN", "anion": "CC(C)(C)CC=CC(=O)[CH-]CN", "electron_affinity_kcal_per_mol": 49.4}
{"radical": "CC(C)(C)CC=CC(=O)CC[NH]", "anion": "CC(C)(C)CC=CC(=O)CC[NH-]", "electron_affinity_kcal_per_mol": 27.5}
{"radical": "CC(C)(C)CC=CC(=O)[CH]CO", "anion": "CC(C)(C)CC=CC(=O)[CH-]CO", "electron_affinity_kcal_per_mol": 53.5}
{"radical": "CC(C)(C)CC=CC(=O)CC[O]", "anion": "CC(C)(C)CC=CC(=O)CC[O-]", "electron_affinity_kcal_per_mol": 59.1}